Electron affinities of radicals (computed, isolated molecules, 298.15 K, from a machine-learned potential, ±0.02 eV):

radical	anion	electron affinity (eV)
[CH2]C(=O)c1cc(N)on1	[CH2-]C(=O)c1cc(N)on1	2.074
CC(=O)c1cc([NH])on1	CC(=O)c1cc([NH-])on1	2.433
CC(C)c1cc([NH])no1	CC(C)c1cc([NH-])no1	1.854
CC(C)c1cc([O])on1	CC(C)c1cc([O-])on1	2.641
CC(C)c1cc([S])no1	CC(C)c1cc([S-])no1	2.670
CC(C)c1cc([S])on1	CC(C)c1cc([S-])on1	2.790
CCc1cc(C[NH])on1	CCc1cc(C[NH-])on1	1.289